Computed effects of one substituent (isolated molecules, 298.15 K, ±0.02 eV)

Bond dissociation enthalpy

substituent: molecule; product; bond dissociation enthalpy (eV)
tert-butyl: CC(C)(C)c1cccc(CN)c1; CC(C)(C)c1c[c]cc(CN)c1 + [H]; 4.866
mercapto: NCc1cccc(S)c1; NCc1c[c]cc(S)c1 + [H]; 4.869
ethyl: CCc1cccc(CN)c1; CCc1c[c]cc(CN)c1 + [H]; 4.871
methyl: Cc1cccc(CN)c1; Cc1c[c]cc(CN)c1 + [H]; 4.871
H: aminomethylbenzene (NCc1ccccc1); NCc1c[c]ccc1 + [H]; 4.876
acetyl: CC(=O)c1cccc(CN)c1; CC(=O)c1c[c]cc(CN)c1 + [H]; 4.882
ethynyl: C#Cc1cccc(CN)c1; C#Cc1c[c]cc(CN)c1 + [H]; 4.882
formyl: NCc1cccc(C=O)c1; NCc1c[c]cc(C=O)c1 + [H]; 4.888
carbamoyl: NCc1cccc(C(N)=O)c1; NCc1c[c]cc(C(N)=O)c1 + [H]; 4.889
fluoro: NCc1cccc(F)c1; NCc1c[c]cc(F)c1 + [H]; 4.895
trifluoromethyl: NCc1cccc(C(F)(F)F)c1; NCc1c[c]cc(C(F)(F)F)c1 + [H]; 4.900
nitro: NCc1cccc([N+](=O)[O-])c1; NCc1c[c]cc([N+](=O)[O-])c1 + [H]; 4.915

Deprotonation enthalpy

substituent: molecule; product; deprotonation enthalpy (eV)
nitro: O=C1CC([N+](=O)[O-])CCN1C1CC1; O=C1C[C-]([N+](=O)[O-])CCN1C1CC1; 15.103
formyl: O=CC1CCN(C2CC2)C(=O)C1; O=C[C-]1CCN(C2CC2)C(=O)C1; 15.382
acetyl: CC(=O)C1CCN(C2CC2)C(=O)C1; CC(=O)[C-]1CCN(C2CC2)C(=O)C1; 15.578
carboxy: O=C(O)C1CCN(C2CC2)C(=O)C1; O=C(O)[C-]1CCN(C2CC2)C(=O)C1; 15.600
methylsulfonyl: CS(=O)(=O)C1CCN(C2CC2)C(=O)C1; CS(=O)(=O)[C-]1CCN(C2CC2)C(=O)C1; 15.663
methoxycarbonyl: COC(=O)C1CCN(C2CC2)C(=O)C1; COC(=O)[C-]1CCN(C2CC2)C(=O)C1; 15.739
cyano: N#CC1CCN(C2CC2)C(=O)C1; N#C[C-]1CCN(C2CC2)C(=O)C1; 15.824
carbamoyl: NC(=O)C1CCN(C2CC2)C(=O)C1; NC(=O)[C-]1CCN(C2CC2)C(=O)C1; 15.914

Hydrogenation of the C=O bond with [H][H]

substituent: molecule; product; reaction enthalpy (eV)
4-methylphenyl: Cc1ccc(CC(CC=O)N(C)C)cc1; Cc1ccc(CC(CCO)N(C)C)cc1; -0.882
H: CC(CC=O)N(C)C; CC(CCO)N(C)C; -0.843
nitro: CN(C)C(CC=O)C[N+](=O)[O-]; CN(C)C(CCO)C[N+](=O)[O-]; -0.841
4-pyridyl: CN(C)C(CC=O)Cc1ccncc1; CN(C)C(CCO)Cc1ccncc1; -0.839
cyano: CN(C)C(CC#N)CC=O; CN(C)C(CC#N)CCO; -0.816
acetamido: CC(=O)NCC(CC=O)N(C)C; CC(=O)NCC(CCO)N(C)C; -0.811